# Conformers, computed (gas phase, atoms numbered as in the SMILES, hydrogens last, machine-learned potential, ±0.4 kJ/mol)

## C=CCN(c1ccn[nH]1)[C@@H](C#N)NC(=O)[C@@]1(S(C)(=O)=O)CNCN1

conformer  shape                                                                                                                                                              relative energy (kJ/mol)
1          C1-C2-C3-N4 134°; C2-C3-N4-C5 -83°; C3-N4-C5-C6 24°; C3-N4-C10-C11 -53°; N4-C10-N13-C14 112°; hydrogen bond N9-H···O15 2.00 Å; hydrogen bond N13-H···O19 1.99 Å    0.00
2          C1-C2-C3-N4 127°; C2-C3-N4-C5 -149°; C3-N4-C5-C6 130°; C3-N4-C10-C11 71°; N4-C10-N13-C14 88°                                                                       1.52
3          C1-C2-C3-N4 -17°; C2-C3-N4-C5 157°; C3-N4-C5-C6 6°; C3-N4-C10-C11 147°; N4-C10-N13-C14 94°; hydrogen bond N13-H···N24 2.15 Å; hydrogen bond N24-H···O20 2.29 Å     2.50
4          C1-C2-C3-N4 -123°; C2-C3-N4-C5 -164°; C3-N4-C5-C6 -32°; C3-N4-C10-C11 75°; N4-C10-N13-C14 106°; hydrogen bond N9-H···O19 2.04 Å; hydrogen bond N13-H···O19 2.14 Å  6.39
5          C1-C2-C3-N4 124°; C2-C3-N4-C5 -85°; C3-N4-C5-C6 -129°; C3-N4-C10-C11 -58°; N4-C10-N13-C14 166°                                                                     17.10

## C=CCN(c1ccn[nH]1)[C@@H](C#N)NC(=O)[C@]1(S(C)(=O)=O)CNCN1

conformer  shape                                                                                                                                                                                              relative energy (kJ/mol)
1          C1-C2-C3-N4 120°; C2-C3-N4-C5 168°; C3-N4-C5-C6 39°; C3-N4-C10-C11 169°; N4-C10-N13-C14 129°; hydrogen bond N13-H···O19 2.19 Å; hydrogen bond N24-H···O15 2.18 Å                                   0.00
2          C1-C2-C3-N4 0°; C2-C3-N4-C5 84°; C3-N4-C5-C6 162°; C3-N4-C10-C11 122°; N4-C10-N13-C14 69°; hydrogen bond N13-H···O20 1.97 Å; hydrogen bond N24-H···O15 2.09 Å                                      12.78
3          C1-C2-C3-N4 121°; C2-C3-N4-C5 64°; C3-N4-C5-C6 38°; C3-N4-C10-C11 52°; N4-C10-N13-C14 91°; hydrogen bond N9-H···O19 1.93 Å; hydrogen bond N13-H···O20 2.07 Å                                       20.99
4          C1-C2-C3-N4 -36°; C2-C3-N4-C5 151°; C3-N4-C5-C6 32°; C3-N4-C10-C11 -13°; N4-C10-N13-C14 120°; hydrogen bond N9-H···O19 2.00 Å; hydrogen bond N13-H···O20 2.27 Å; hydrogen bond N24-H···O15 2.06 Å  23.72
5          C1-C2-C3-N4 119°; C2-C3-N4-C5 165°; C3-N4-C5-C6 18°; C3-N4-C10-C11 145°; N4-C10-N13-C14 81°; hydrogen bond N13-H···O19 2.03 Å                                                                      30.74

## COc1ccc([Si](C)(C)C)c(/C=N/O)c1O

conformer  shape                                                                                                                                 relative energy (kJ/mol)
1          C1-O2-C3-C4 0°; C5-C6-Si7-C8 119°; C6-C11-C12-N13 -180°; C12-N13-O14-H32 -180°; C11-C15-O16-H33 0°; hydrogen bond O16-H···N13 1.76 Å  0.00
2          C1-O2-C3-C4 114°; C5-C6-Si7-C8 -1°; C6-C11-C12-N13 179°; C12-N13-O14-H32 179°; C11-C15-O16-H33 0°; hydrogen bond O16-H···N13 1.76 Å   5.64
3          C1-O2-C3-C4 -1°; C5-C6-Si7-C8 -14°; C6-C11-C12-N13 26°; C12-N13-O14-H32 -177°; C11-C15-O16-H33 -180°                                  8.86

## C#CCCSSCS

conformer  shape                                                                                      relative energy (kJ/mol)
1          C2-C3-C4-S5 -57°; C3-C4-S5-S6 -57°; C4-S5-S6-C7 93°; S5-S6-C7-S8 58°; S6-C7-S8-H16 -70°    0.00
2          C2-C3-C4-S5 180°; C3-C4-S5-S6 65°; C4-S5-S6-C7 93°; S5-S6-C7-S8 -68°; S6-C7-S8-H16 -62°    1.48
3          C2-C3-C4-S5 60°; C3-C4-S5-S6 57°; C4-S5-S6-C7 -96°; S5-S6-C7-S8 -178°; S6-C7-S8-H16 66°    2.23
4          C2-C3-C4-S5 179°; C3-C4-S5-S6 -67°; C4-S5-S6-C7 -86°; S5-S6-C7-S8 -175°; S6-C7-S8-H16 67°  2.54
5          C2-C3-C4-S5 -61°; C3-C4-S5-S6 -58°; C4-S5-S6-C7 96°; S5-S6-C7-S8 -177°; S6-C7-S8-H16 68°   2.91

## CCOCc1c(C(F)(F)SC)c[nH]c1CO

conformer  shape                                                                                                                          relative energy (kJ/mol)
1          C1-C2-O3-C4 179°; C2-O3-C4-C5 -180°; O3-C4-C5-C6 -121°; C5-C6-C7-F8 56°; C6-C7-S10-C11 177°; hydrogen bond O16-H···O3 2.05 Å   0.00
2          C1-C2-O3-C4 -177°; C2-O3-C4-C5 -179°; O3-C4-C5-C6 125°; C5-C6-C7-F8 -176°; C6-C7-S10-C11 55°; hydrogen bond O16-H···O3 2.05 Å  2.62
3          C1-C2-O3-C4 76°; C2-O3-C4-C5 177°; O3-C4-C5-C6 -119°; C5-C6-C7-F8 57°; C6-C7-S10-C11 177°; hydrogen bond O16-H···O3 2.05 Å     5.82
4          C1-C2-O3-C4 70°; C2-O3-C4-C5 65°; O3-C4-C5-C6 -139°; C5-C6-C7-F8 57°; C6-C7-S10-C11 177°; hydrogen bond O16-H···O3 1.91 Å      7.68
5          C1-C2-O3-C4 179°; C2-O3-C4-C5 178°; O3-C4-C5-C6 -149°; C5-C6-C7-F8 59°; C6-C7-S10-C11 175°                                     10.68

## C[Si](C)(C)c1cnncc1S(C)(=O)=O

conformer  shape                                   relative energy (kJ/mol)
1          C1-Si2-C5-C6 105°; C9-C10-S11-C12 90°   0.00
2          C1-Si2-C5-C6 104°; C9-C10-S11-C12 -38°  8.34